Deprotonation enthalpies, calculated (gas phase, 298.15 K, machine-learned potential, ±1.9 kJ/mol):

CCCOCN

ion formed: atom; deprotonation enthalpy (kJ/mol)
CCCOC[NH-]: N; 1615.2

CCCOCOC(C)=O

[CH2-]C(=O)OCOCCC: C; 1530.2

CCCOCS

CCCOC[S-]: S; 1463.6

CCCOCS(C)(=O)=O

[CH2-]S(=O)(=O)COCCC: C; 1526.7
CCCO[CH-]S(C)(=O)=O: C; 1541.3